## Effects of one substituent (computed, gas phase, 298.15 K, machine-learned potential, ±2 kJ/mol)

### Bond dissociation enthalpy

substituent,molecule,product,bond dissociation enthalpy (kJ/mol)
chloro,OC(CF)CCl,[O]C(CF)CCl + [H],455.6
formyl,O=CCC(O)CF,[O]C(CF)CC=O + [H],457.7
vinyl,C=CCC(O)CF,C=CCC([O])CF + [H],452.6
ethynyl,C#CCC(O)CF,C#CCC([O])CF + [H],456.5
hydroxy,OCC(O)CF,[O]C(CO)CF + [H],453.6

substituent,molecule,product,bond dissociation enthalpy (kJ/mol)
H,CC(=O)C(=O)CC(N)=O,CC(=O)[C]=O + [CH2]C(N)=O,336.3
amino,NCC(=O)C(=O)CC(N)=O,NCC(=O)[C]=O + [CH2]C(N)=O,336.3
2-hydroxyethyl,NC(=O)CC(=O)C(=O)CCCO,[CH2]C(N)=O + O=[C]C(=O)CCCO,352.6
difluoromethyl,NC(=O)CC(=O)C(=O)CC(F)F,[CH2]C(N)=O + O=[C]C(=O)CC(F)F,342.1
4-methoxyphenyl,COc1ccc(CC(=O)C(=O)CC(N)=O)cc1,COc1ccc(CC(=O)[C]=O)cc1 + [CH2]C(N)=O,333.8

### Proton affinity

substituent,molecule,product,proton affinity (kJ/mol)
isopropenyl,C=C(C)c1nccc(-c2ccncc2)n1,C=C(C)c1nc(-c2ccncc2)cc[nH+]1,926.5
bromo,Brc1nccc(-c2ccncc2)n1,Brc1nc(-c2ccncc2)cc[nH+]1,887.2
H,c1cc(-c2ccncn2)ccn1,c1cc(-c2cc[nH+]cn2)ccn1,899.6
cyanomethyl,N#CCc1nccc(-c2ccncc2)n1,N#CCc1nc(-c2ccncc2)cc[nH+]1,893.7
hydroxy,Oc1nccc(-c2ccncc2)n1,Oc1nc(-c2ccncc2)cc[nH+]1,906.5